Enthalpies of homolysis, computed (isolated molecules, 298.15 K, some bonds left out, ±2 kJ/mol)

CC(C)CC(=O)CC(=O)OO:

bond: radicals formed; enthalpy of homolysis (kJ/mol)
C-H: [CH2]C(C)CC(=O)CC(=O)OO + hydrogen atom ([H]); 426.5
O-H: CC(C)CC(=O)CC(=O)O[O] + hydrogen atom ([H]); 408.5
C-H: C[C](C)CC(=O)CC(=O)OO + hydrogen atom ([H]); 405.7
C-H: CC(C)CC(=O)[CH]C(=O)OO + hydrogen atom ([H]); 389.2
C-H: CC(C)[CH]C(=O)CC(=O)OO + hydrogen atom ([H]); 382.9
C-C: methyl radical ([CH3]) + C[CH]CC(=O)CC(=O)OO; 372.9
C-C: [CH2]C(C)C + O=[C]CC(=O)OO; 359.9
C-C: isopropyl radical (C[CH]C) + [CH2]C(=O)CC(=O)OO; 344.8
C-O: CC(C)CC(=O)C[C]=O + [O]O; 341.1
C-C: CC(C)C[C]=O + [CH2]C(=O)OO; 325.1
O-O: CC(C)CC(=O)CC([O])=O + hydroxyl radical ([OH]); 193.6

NC(=O)C(O)(O)CCO:

N-H: [NH]C(=O)C(O)(O)CCO + hydrogen atom ([H]); 480.5
O-H: NC(=O)C([O])(O)CCO + hydrogen atom ([H]); 440.4
O-H: NC(=O)C(O)(O)CC[O] + hydrogen atom ([H]); 438.2
C-N: amino radical ([NH2]) + O=[C]C(O)(O)CCO; 423.5
C-H: NC(=O)C(O)(O)[CH]CO + hydrogen atom ([H]); 413.7
C-O: [CH2]CC(O)(O)C(N)=O + hydroxyl radical ([OH]); 399.2
C-H: NC(=O)C(O)(O)C[CH]O + hydrogen atom ([H]); 391.8
C-C: [CH2]C(O)(O)C(N)=O + [CH2]O; 375.7
C-O: NC(=O)[C](O)CCO + hydroxyl radical ([OH]); 365.5
C-C: N[C]=O + OCC[C](O)O; 351.1
C-C: NC(=O)[C](O)O + [CH2]CO; 336.1

C=Cc1nc(C#N)c[nH]1:

C-C: C=Cc1n[c]c[nH]1 + [C]#N; 578.0
C-C: vinyl radical ([CH]=C) + N#Cc1c[nH][c]n1; 517.1
C-H: C=Cc1nc(C#N)[c][nH]1 + hydrogen atom ([H]); 508.4
C-H: [CH]=Cc1nc(C#N)c[nH]1 + hydrogen atom ([H]); 463.3
C-H: C=[C]c1nc(C#N)c[nH]1 + hydrogen atom ([H]); 449.9
N-H: C=CC1=NC(C#N)=C[N]1 + hydrogen atom ([H]); 382.3

CC(C)CCCCC(C)C:

C-H: [CH2]C(C)CCCCC(C)C + hydrogen atom ([H]); 425.6
C-H: CC(C)[CH]CCCC(C)C + hydrogen atom ([H]); 415.9
C-H: CC(C)C[CH]CCC(C)C + hydrogen atom ([H]); 411.7
C-H: C[C](C)CCCCC(C)C + hydrogen atom ([H]); 405.9
C-C: [CH2]C(C)C + [CH2]CCC(C)C; 370.9
C-C: [CH2]CC(C)C + [CH2]CC(C)C; 370.4
C-C: methyl radical ([CH3]) + C[CH]CCCCC(C)C; 367.9
C-C: isopropyl radical (C[CH]C) + [CH2]CCCC(C)C; 364.4